## Calculated conformers of CC/C=C/c1cccc(Oc2ccccc2)c1 (isolated molecules, atoms numbered as in the SMILES, hydrogens last, ±0.1 kcal/mol)

conformer: shape | energy above the lowest (kcal/mol)
1: C1-C2-C3-C4 -118°; C3-C4-C5-C6 -164°; C8-C9-O10-C11 151°; C9-O10-C11-C12 -47° | 0.00
2: C1-C2-C3-C4 -120°; C3-C4-C5-C6 165°; C8-C9-O10-C11 -151°; C9-O10-C11-C12 47° | 0.01
3: C1-C2-C3-C4 -117°; C3-C4-C5-C6 16°; C8-C9-O10-C11 -138°; C9-O10-C11-C12 -148° | 0.28
4: C1-C2-C3-C4 119°; C3-C4-C5-C6 -6°; C8-C9-O10-C11 -36°; C9-O10-C11-C12 139° | 0.31
5: C1-C2-C3-C4 -121°; C3-C4-C5-C6 6°; C8-C9-O10-C11 -24°; C9-O10-C11-C12 -55° | 0.36